Calculated electron affinities of radicals (isolated molecules, 298.15 K, machine-learned potential, ±0.5 kcal/mol)

radical: anion | electron affinity (kcal/mol)
- COc1ccccc1C([NH])=O: COc1ccccc1C([NH-])=O | 68.2